Geometry and vibrations (calculated, gas phase, Å, at the energy minimum)

CN(C)[C@H]1CC[C@@H]1c1ccco1, C10H15NO

27
CN(C)[C@H]1CC[C@@H]1c1ccco1 C10H15NO
H 0.776 -2.264 0.686
H -0.915 -1.734 0.638
H 1.285 -1.609 -2.892
N 0.096 -1.493 -1.177
C -0.613 0.800 -0.292
H 0.718 2.494 -0.643
H -2.727 0.622 1.839
C -1.153 1.200 3.350
O 0.455 1.352 1.809
C 1.135 -2.143 -1.956
H -0.443 -3.236 -0.166
H -0.101 0.542 -2.871
H -0.755 2.619 -1.629
C -1.710 0.890 2.067
H 2.096 -2.180 -1.418
H 1.381 -0.073 -0.272
C -0.130 -2.219 0.062
C 0.586 0.846 -2.081
H 1.572 1.031 -2.499
C -0.041 1.932 -1.183
H -1.658 1.219 4.299
C 0.155 1.471 3.132
C -0.697 0.994 1.168
C 0.472 -0.127 -0.895
H 0.832 -3.163 -2.186
H -1.587 0.480 -0.665
H 0.969 1.749 3.774

Harmonic vibrations (cm^-1): 45, 66, 72, 137, 173, 200, 259, 261, 310, 322, 357, 396, 467, 509, 576, 610, 688, 734, 743, 799, 818, 874, 883, 900, 928, 942, 952, 983, 1021, 1029, 1069, 1082, 1090, 1111, 1126, 1132, 1181, 1188, 1220, 1226, 1243, 1252, 1261, 1264, 1278, 1295, 1320, 1356, 1395, 1423, 1441, 1471, 1487, 1492, 1502, 1506, 1508, 1518, 1553, 1642, 2930, 2938, 2943, 3066, 3077, 3079, 3081, 3082, 3126, 3128, 3130, 3142, 3255, 3267, 3293
Zero-point energy: 617.4 kJ/mol
Entropy at 298.15 K (vibrations below 60 cm^-1 counted as 60): 442.8 J/(mol K)
Rotational constants (GHz): 1.679, 0.626, 0.527

CP(C)CC(=O)/C=C\[Si](C)(C)C, C9H19OPSi

31
CP(C)CC(=O)/C=C\[Si](C)(C)C C9H19OPSi
H -1.314 1.933 0.623
C 0.101 -0.782 1.654
H 0.070 1.939 -0.481
H -0.857 1.438 3.644
H -1.560 0.349 -3.921
P -1.193 -1.772 -2.851
H 2.840 2.196 1.777
C 2.540 1.166 1.576
Si 0.690 1.010 1.742
H -0.307 -1.178 2.582
H 2.873 0.896 0.577
H -0.338 -2.633 0.727
C 0.075 -1.636 0.617
C -0.691 -0.117 -3.457
C 0.218 1.533 3.479
H -3.281 -0.900 -2.041
H -0.315 0.524 -2.660
O 1.193 -0.232 -0.914
H -2.650 -2.102 -0.920
H 0.491 2.573 3.665
H -1.995 -0.451 -0.910
H 3.049 0.528 2.300
H 0.082 -0.225 -4.217
C 0.317 -2.232 -1.850
C -2.377 -1.252 -1.544
H 1.148 -2.222 -2.554
C -0.239 2.106 0.548
C 0.596 -1.281 -0.728
H -0.058 3.154 0.797
H 0.724 0.920 4.227
H 0.170 -3.248 -1.486

Harmonic vibrations (cm^-1): 21, 27, 59, 93, 101, 128, 133, 144, 161, 176, 185, 203, 211, 218, 224, 228, 241, 256, 307, 338, 362, 468, 575, 589, 647, 673, 681, 684, 699, 709, 718, 726, 768, 782, 788, 825, 840, 862, 870, 876, 892, 925, 946, 973, 1018, 1094, 1188, 1198, 1248, 1280, 1283, 1292, 1321, 1335, 1402, 1455, 1456, 1462, 1463, 1465, 1465, 1466, 1474, 1478, 1481, 1484, 1618, 1719, 3022, 3028, 3029, 3031, 3034, 3063, 3101, 3103, 3103, 3105, 3108, 3117, 3124, 3125, 3126, 3130, 3142, 3146, 3148
Zero-point energy: 677.5 kJ/mol
Entropy at 298.15 K (vibrations below 60 cm^-1 counted as 60): 560.4 J/(mol K)
Rotational constants (GHz): 1.328, 0.361, 0.360

O=S(=O)(Nc1ccccc1)[C@H]1SCCCCc2[nH]cnc21, C14H17N3O2S2

38
O=S(=O)(Nc1ccccc1)[C@H]1SCCCCc2[nH]cnc21 C14H17N3O2S2
H -0.452 3.260 -1.289
H -2.475 3.079 2.103
C 0.676 0.974 0.102
C 0.498 -2.946 -0.107
H 0.654 4.359 -0.493
H 2.964 -3.616 -2.329
N 0.246 -2.108 1.020
C 2.630 1.312 0.926
H 2.560 3.412 0.742
N 1.796 0.348 0.624
C -0.159 -4.705 -1.605
C 0.007 3.493 -0.333
C 0.855 2.336 0.082
C -1.806 2.686 1.332
H -1.095 2.046 1.852
S -1.899 1.036 -1.022
C 1.066 -4.617 -2.260
O -2.161 -1.704 0.511
H -1.796 4.530 0.206
C -0.490 0.145 -0.344
C -1.080 3.864 0.692
H 3.607 1.188 1.359
H -0.895 -5.427 -1.930
O -0.978 -0.332 2.207
H -3.457 2.425 -0.043
N 2.109 2.524 0.620
S -0.992 -1.025 0.960
H 1.284 -5.268 -3.094
H -1.389 -3.954 -0.004
C 1.725 -2.848 -0.762
C -2.671 1.826 0.421
H -0.189 -0.514 -1.165
C 2.009 -3.691 -1.830
H -0.619 4.439 1.499
H 1.076 -1.588 1.300
C -0.446 -3.882 -0.523
H 2.441 -2.106 -0.434
H -3.155 1.046 1.008

Harmonic vibrations (cm^-1): 28, 34, 45, 68, 115, 124, 132, 142, 170, 213, 215, 244, 261, 285, 286, 321, 341, 345, 382, 416, 418, 429, 492, 501, 527, 551, 574, 602, 626, 647, 662, 673, 698, 706, 725, 765, 769, 784, 798, 826, 836, 852, 859, 868, 885, 917, 937, 963, 970, 987, 994, 1004, 1019, 1050, 1071, 1103, 1104, 1114, 1147, 1173, 1175, 1183, 1196, 1201, 1213, 1228, 1250, 1252, 1283, 1293, 1308, 1310, 1342, 1353, 1363, 1380, 1396, 1402, 1418, 1457, 1470, 1482, 1486, 1498, 1500, 1522, 1530, 1533, 1630, 1643, 1650, 3024, 3033, 3037, 3042, 3045, 3068, 3101, 3113, 3133, 3181, 3189, 3198, 3208, 3230, 3265, 3457, 3666
Zero-point energy: 799.9 kJ/mol
Entropy at 298.15 K (vibrations below 60 cm^-1 counted as 60): 572.5 J/(mol K)
Rotational constants (GHz): 0.499, 0.203, 0.174

C#CCC[C@H](O)[C@H](O)[S@](C)=O, C7H12O3S

23
C#CCC[C@H](O)[C@H](O)[S@](C)=O C7H12O3S
C -2.531 -1.933 1.105
H -2.893 -0.083 2.008
O 2.000 -0.574 -1.135
H 1.240 0.300 1.503
C -1.252 0.138 0.624
H 0.174 -0.065 -1.869
C -2.045 -0.669 1.655
S 0.921 1.860 -0.677
H -1.028 1.121 1.043
H -1.407 -0.871 2.517
O 0.957 -0.616 1.340
C 0.765 0.042 -0.957
H 3.021 1.526 -1.723
C -2.915 -2.965 0.614
C 2.169 2.171 -1.915
H -1.860 0.287 -0.271
H -3.260 -3.879 0.198
H 1.744 1.973 -2.898
H -0.171 -1.602 -0.001
C 0.045 -0.563 0.253
H 2.436 3.220 -1.825
H 2.298 -0.812 -0.246
O 1.591 1.996 0.658

Harmonic vibrations (cm^-1): 40, 64, 80, 116, 167, 182, 198, 238, 262, 265, 305, 334, 347, 392, 469, 502, 521, 552, 598, 644, 656, 710, 718, 765, 813, 878, 953, 963, 966, 976, 1032, 1063, 1103, 1113, 1138, 1210, 1240, 1249, 1281, 1327, 1339, 1350, 1376, 1415, 1438, 1454, 1464, 1470, 1484, 1491, 2174, 3039, 3052, 3058, 3062, 3070, 3094, 3105, 3155, 3178, 3463, 3616, 3715
Zero-point energy: 487.5 kJ/mol
Entropy at 298.15 K (vibrations below 60 cm^-1 counted as 60): 464.3 J/(mol K)
Rotational constants (GHz): 1.995, 0.506, 0.480

C#CCC[C@H](O)[C@H](O)[S@@](C)=O, C7H12O3S

23
C#CCC[C@H](O)[C@H](O)[S@@](C)=O C7H12O3S
H -0.676 1.508 2.071
H 1.010 2.086 1.784
C 0.309 1.319 -0.804
H 1.487 -0.906 -1.419
H -0.113 1.376 -1.815
O 0.474 3.845 -0.341
O -1.410 -0.029 0.015
C -0.008 -0.024 -0.185
H 1.772 2.520 -0.829
H -0.251 3.224 2.329
H 1.202 -2.483 0.440
H 0.523 -0.088 0.773
C -0.048 2.333 1.741
H -0.167 -1.184 -1.972
C 0.476 -1.149 -1.091
C 0.513 -2.518 -0.406
S -0.482 2.759 0.054
O 1.679 1.547 -0.792
H 0.905 -3.261 -1.101
C -1.882 -3.323 0.458
H -2.835 -3.649 0.795
C -0.794 -2.974 0.070
H -1.685 -0.928 0.226

Harmonic vibrations (cm^-1): 36, 75, 88, 97, 154, 178, 234, 253, 257, 289, 304, 332, 338, 405, 438, 453, 488, 564, 573, 640, 649, 665, 685, 742, 831, 876, 943, 954, 964, 1039, 1057, 1078, 1092, 1133, 1159, 1200, 1250, 1265, 1295, 1322, 1341, 1355, 1370, 1400, 1416, 1468, 1471, 1481, 1482, 1493, 2168, 2998, 3011, 3048, 3050, 3051, 3093, 3110, 3159, 3164, 3457, 3530, 3769
Zero-point energy: 486.2 kJ/mol
Entropy at 298.15 K (vibrations below 60 cm^-1 counted as 60): 464.2 J/(mol K)
Rotational constants (GHz): 2.107, 0.496, 0.440